**Bonds broken and formed (calculated, isolated molecules, 298.15 K, bond dissociation enthalpies in kJ/mol, ±2 kJ/mol)**

C#CCC(C=C)NC=C + [H][H] (hydrogen) → C=CCNC=C + C#CC (propyne)
Broken: C-C in C#CCC(C=C)NC=C 240, H-H in [H][H] (hydrogen) 435
Formed: C-H in C=CCNC=C 325, C-H in C#CC (propyne) 383
ΔH = 675 - 708 = -33 kJ/mol

C=CC(F)NC=CCF + [H][H] (hydrogen) → C=CCF + NC=CCF
Broken: C-N in C=CC(F)NC=CCF 264, H-H in [H][H] (hydrogen) 435
Formed: C-H in C=CCF 353, N-H in NC=CCF 370
ΔH = 699 - 723 = -24 kJ/mol